# Dissociation curves, computed (isolated molecules, molecules kept rigid in the shapes that they have in contact, zero with the same shapes far apart, from a machine-learned potential, ±0.1 kcal/mol)

## C#C/C=C(/C)O and S, H···S

distance (Å)  interaction energy (kcal/mol)
2.12          -1.6
2.32          -3.3
2.52          -3.6
2.72          -3.4
2.92          -3.0
3.22          -2.3
3.52          -1.7
4.02          -1.0
4.52          -0.6
5.52          -0.2
6.52          -0.1
8.52          0.0

## OC=O and C1CO1, H···O

distance (Å)  interaction energy (kcal/mol)
1.31          -2.3
1.51          -10.0
1.71          -11.7
1.91          -10.8
2.11          -9.3
2.41          -6.8
2.71          -4.9
3.21          -2.9
3.71          -1.8
4.71          -0.8
5.71          -0.4
7.71          -0.2

## CN(C)/C=N/O and CC=O, C···C

distance (Å)  interaction energy (kcal/mol)
2.83          -3.6
3.03          -6.0
3.23          -6.5
3.43          -6.2
3.63          -5.5
3.93          -4.4
4.23          -3.4
4.73          -2.2
5.23          -1.4
6.23          -0.7
7.23          -0.4
9.23          -0.2

## [C-]#[N+]CCCO and CNC(C)=O, C···C

distance (Å)  interaction energy (kcal/mol)
2.90          -5.4
3.10          -7.1
3.30          -7.5
3.50          -7.2
3.70          -6.6
4.00          -5.5
4.30          -4.5
4.80          -3.1
5.30          -2.2
6.30          -1.1
7.30          -0.7
9.30          -0.3

## [Br-] and Nc1ccccc1, Br···H

distance (Å)  interaction energy (kcal/mol)
1.95          -11.0
2.15          -14.8
2.35          -15.6
2.55          -15.1
2.75          -13.9
3.05          -11.9
3.35          -10.0
3.85          -7.4
4.35          -5.6
5.35          -3.3
6.35          -2.1
8.35          -1.1

## C=CC[C@@H](F)Cl and CN, Cl···N

distance (Å)  interaction energy (kcal/mol)
3.36          -2.4
3.56          -3.7
3.76          -4.0
3.96          -3.8
4.16          -3.4
4.46          -2.7
4.76          -2.1
5.26          -1.3
5.76          -0.8
6.76          -0.4
7.76          -0.2
9.76          -0.1